Relaxed molecules: calculated positions (Å); atoms in the order of the SMILES, hydrogens last

C=C[C@H]1C=CCC[C@H]1C(=O)OC

26
C=C[C@H]1C=CCC[C@H]1C(=O)OC
C 0.604 -2.301 -1.431
C 0.960 -1.296 -0.632
C 0.151 -0.845 0.554
C 0.953 -0.983 1.822
C 1.427 0.050 2.523
C 1.234 1.483 2.122
C 0.768 1.608 0.676
C -0.347 0.609 0.403
C -0.958 0.806 -0.962
O -0.551 1.556 -1.812
O -2.031 0.016 -1.126
C -2.626 0.086 -2.426
H 1.217 -2.595 -2.272
H -0.310 -2.853 -1.260
H 1.882 -0.758 -0.822
H -0.723 -1.497 0.620
H 1.153 -1.994 2.155
H 1.980 -0.144 3.434
H 0.506 1.951 2.791
H 2.168 2.030 2.262
H 0.424 2.619 0.464
H 1.598 1.415 -0.004
H -1.146 0.750 1.136
H -2.978 1.094 -2.627
H -3.454 -0.613 -2.407
H -1.899 -0.196 -3.184

Bonds of each atom but hydrogen, with their lengths:
C1: C2 1.332, H13 1.081, H14 1.081
C2: C1 1.332, C3 1.505, H15 1.084
C3: C2 1.505, C4 1.507, C8 1.544, H16 1.092
C4: C3 1.507, C5 1.335, H17 1.083
C5: C4 1.335, C6 1.501, H18 1.083
C6: C5 1.501, C7 1.524, H19 1.094, H20 1.091
C7: C6 1.524, C8 1.522, H21 1.089, H22 1.090
C8: C3 1.544, C7 1.522, C9 1.508, H23 1.093
C9: C8 1.508, O10 1.204, O11 1.343
O10: C9 1.204
O11: C9 1.343, C12 1.431
C12: O11 1.431, H24 1.086, H25 1.084, H26 1.087

Double bonds: C1=C2, C4=C5, C9=O10

Angles: C1–C2–C3 124°, C2–C3–C4 110°, C2–C3–C8 112°, C4–C3–C8 110°, C3–C4–C5 124°, C4–C5–C6 124°, C5–C6–C7 112°, C6–C7–C8 110°, C3–C8–C7 111°, C3–C8–C9 110°, C7–C8–C9 112°, C8–C9–O10 126°, C8–C9–O11 111°, O10–C9–O11 123°, C9–O11–C12 114°

N#C[C@](O)(CC1CC1)c1ccc(Cl)cc1

27
N#C[C@](O)(CC1CC1)c1ccc(Cl)cc1
N -1.582 -2.856 -1.470
C -1.554 -1.836 -0.927
C -1.516 -0.523 -0.236
O -2.800 -0.241 0.296
C -1.256 0.575 -1.275
C 0.029 0.408 -2.035
C 0.669 1.621 -2.650
C 1.311 0.951 -1.468
C -0.453 -0.528 0.850
C -0.499 0.474 1.818
C 0.486 0.561 2.793
C 1.523 -0.364 2.792
Cl 2.756 -0.259 4.001
C 1.581 -1.372 1.842
C 0.589 -1.451 0.872
H -2.992 -0.885 0.985
H -1.253 1.522 -0.731
H -2.112 0.586 -1.953
H 0.108 -0.508 -2.607
H 1.137 1.510 -3.615
H 0.184 2.572 -2.486
H 2.217 0.388 -1.631
H 1.256 1.454 -0.513
H -1.310 1.187 1.811
H 0.455 1.334 3.546
H 2.392 -2.087 1.862
H 0.633 -2.237 0.132

Bonds of each atom but hydrogen, with their lengths:
N1: C2 1.156
C2: N1 1.156, C3 1.484
C3: C2 1.484, O4 1.418, C5 1.534, C9 1.520
O4: C3 1.418, H16 0.962
C5: C3 1.534, C6 1.502, H17 1.092, H18 1.092
C6: C5 1.502, C7 1.503, C8 1.503, H19 1.083
C7: C6 1.503, C8 1.503, H20 1.078, H21 1.080
C8: C6 1.503, C7 1.503, H22 1.079, H23 1.081
C9: C3 1.520, C10 1.394, C15 1.392
C10: C9 1.394, C11 1.389, H24 1.080
C11: C10 1.389, C12 1.390, H25 1.080
C12: C11 1.390, Cl13 1.730, C14 1.386
Cl13: C12 1.730
C14: C12 1.386, C15 1.390, H26 1.081
C15: C9 1.392, C14 1.390, H27 1.080

Triple bond: N1#C2
Aromatic bonds: C9:C10, C9:C15, C10:C11, C11:C12, C12:C14, C14:C15

Angles: N1–C2–C3 180°, C2–C3–O4 109°, C2–C3–C5 109°, C2–C3–C9 110°, O4–C3–C5 105°, O4–C3–C9 111°, C5–C3–C9 112°, C3–C5–C6 114°, C5–C6–C7 119°, C5–C6–C8 120°, C7–C6–C8 60°, C6–C7–C8 60°, C6–C8–C7 60°, C3–C9–C10 118°, C3–C9–C15 122°, C10–C9–C15 119°, C9–C10–C11 121°, C10–C11–C12 119°, C11–C12–Cl13 119°, C11–C12–C14 121°, Cl13–C12–C14 120°, C12–C14–C15 119°, C9–C15–C14 121°